# Calculated bond strengths of CC(=O)NC=O (isolated molecules, 298.15 K, ±0.4 kcal/mol)

bond: radicals formed; bond dissociation enthalpy (kcal/mol)
- C-C: [CH3] + O=[C]NC=O; 89.1
- C-H: CC(=O)N[C]=O + [H]; 94.2
- C-H: [CH2]C(=O)NC=O + [H]; 98.2
- C-N: CC([NH])=O + [CH]=O; 101.2
- C-N: C[C]=O + [NH]C=O; 101.6
- N-H: CC(=O)[N]C=O + [H]; 116.0